Calculated positions (nm), displacements from the relaxed shape (nm), forces (kJ/mol/nm, ±9) and work on the way back, half of force times distance (kJ/mol), distorted molecules. Atoms in the order of the SMILES, hydrogens last

**C=C[C@@H]1C[C@@H]1CF**

C1: at (0.1230, 0.0833, 0.1648); moved by (0.0019, 0.0060, -0.0071); force (-863, 1398, 5195); work (15.1)
C2: at (0.1629, 0.0307, 0.0519); moved by (0.0211, -0.0032, 0.0042); force (-12372, 9323, 2110); work (141.0)
C3: at (0.0579, 0.0586, -0.0528); moved by (0.0049, -0.0012, 0.0154); force (-1322, 2451, -7079); work (59.2)
C4: at (-0.0952, 0.1155, -0.0690); moved by (-0.0047, 0.0165, -0.0175); force (1909, -5121, 7637); work (113.6)
C5: at (-0.0524, -0.0391, -0.1113); moved by (0.0052, -0.0025, -0.0038); force (-1265, 4688, 2641); work (14.2)
C6: at (-0.1049, -0.1476, -0.0242); moved by (-0.0202, 0.0092, -0.0004); force (4501, -2797, -483); work (58.2)
F7: at (-0.2407, -0.1791, -0.0324); moved by (-0.0195, 0.0062, -0.0081); force (1695, 537, 469); work (16.8)
H8: at (0.0062, 0.1474, 0.1880); moved by (-0.0286, 0.0102, -0.0093); force (3957, -1972, -1082); work (61.6)
H9: at (0.1875, 0.0678, 0.2619); moved by (-0.0034, 0.0132, 0.0107); force (-1384, 439, -1725); work (4.0)
H10: at (0.2212, -0.0287, 0.0254); moved by (-0.0098, -0.0045, -0.0012); force (9503, -8530, -3254); work (25.4)
H11: at (0.0979, 0.1243, -0.1541); moved by (-0.0062, 0.0211, -0.0008); force (-57, -2309, 2486); work (25.2)
H12: at (-0.1620, 0.1905, -0.0993); moved by (-0.0306, 0.0173, 0.0189); force (269, 1143, -1492); work (8.3)
H13: at (-0.1269, 0.1023, 0.0569); moved by (0.0037, 0.0016, 0.0082); force (100, 222, -3334); work (13.3)
H14: at (-0.0676, -0.0434, -0.2138); moved by (0.0048, 0.0072, -0.0001); force (357, -741, -1680); work (1.7)
H15: at (-0.0444, -0.1495, 0.0797); moved by (0.0106, -0.0091, 0.0002); force (-2543, 479, -1578); work (15.8)
H16: at (-0.0307, -0.2325, -0.0766); moved by (0.0031, 0.0126, -0.0142); force (-2487, 788, 1169); work (7.2)

Sum of the work: 580.6 kJ/mol. Energy above the relaxed shape: 634.9 kJ/mol

**N[C@@H]1CC[C@@H]1O**

N1: at (0.0926, -0.0074, 0.1385); moved by (0.0018, 0.0002, 0.0006); force (-789, -107, -793); work (1.0)
C2: at (0.0453, -0.0725, 0.0134); moved by (-0.0032, -0.0034, 0.0009); force (1690, 2982, 546); work (7.5)
C3: at (0.0808, 0.0227, -0.1039); moved by (0.0034, -0.0021, 0.0022); force (-1331, 27, -1199); work (3.6)
C4: at (-0.0661, 0.0866, -0.0904); moved by (-0.0029, 0.0001, -0.0017); force (2061, -1140, 1282); work (4.1)
C5: at (-0.0976, -0.0414, -0.0071); moved by (0.0046, -0.0020, 0.0017); force (-2479, 438, -1228); work (7.2)
O6: at (-0.1825, -0.0272, 0.1028); moved by (-0.0001, -0.0010, -0.0023); force (347, 312, 885); work (1.2)
H7: at (0.0776, -0.0699, 0.2146); moved by (0.0018, 0.0016, -0.0004); force (-47, -386, 629); work (0.5)
H8: at (0.1907, 0.0101, 0.1327); moved by (0.0010, -0.0028, -0.0027); force (510, 64, -41); work (-0.2)
H9: at (0.0792, -0.1689, 0.0021); moved by (-0.0007, 0.0042, 0.0000); force (535, -2305, -92); work (5.0)
H10: at (0.1633, 0.0929, -0.0951); moved by (0.0005, 0.0017, 0.0000); force (100, -186, 227); work (0.1)
H11: at (0.0878, -0.0308, -0.2012); moved by (0.0009, -0.0002, -0.0019); force (117, 234, 686); work (0.6)
H12: at (-0.1201, 0.1096, -0.1778); moved by (0.0008, -0.0001, 0.0001); force (-649, 22, -948); work (0.3)
H13: at (-0.0593, 0.1733, -0.0269); moved by (0.0011, -0.0002, -0.0035); force (-129, 264, 284); work (0.6)
H14: at (-0.1478, -0.1154, -0.0721); moved by (0.0008, -0.0008, 0.0001); force (369, 198, 225); work (-0.1)
H15: at (-0.1368, 0.0333, 0.1646); moved by (-0.0024, 0.0000, 0.0010); force (-304, -416, -464); work (-0.1)

Sum of the work: 31.3 kJ/mol. Energy above the relaxed shape: 30.7 kJ/mol